Computed conformers (gas phase, atoms numbered as in the SMILES, hydrogens last, ±0.4 kJ/mol)

**N#C[C@](O)(CCCl)c1ccc([N+](=O)[O-])cc1**

conformer	shape	energy above the lowest (kJ/mol)
1	C2-C3-O4-H17 -74°; C2-C3-C5-C6 48°; C3-C5-C6-Cl7 65°; C2-C3-C8-C9 41°; C10-C11-N12-O13 -180°	0.00
2	C2-C3-O4-H17 62°; C2-C3-C5-C6 59°; C3-C5-C6-Cl7 179°; C2-C3-C8-C9 -158°; C10-C11-N12-O13 180°	2.10
3	C2-C3-O4-H17 64°; C2-C3-C5-C6 -61°; C3-C5-C6-Cl7 180°; C2-C3-C8-C9 15°; C10-C11-N12-O13 -179°	4.53
4	C2-C3-O4-H17 54°; C2-C3-C5-C6 -79°; C3-C5-C6-Cl7 66°; C2-C3-C8-C9 -159°; C10-C11-N12-O13 -1°	7.37
5	C2-C3-O4-H17 -64°; C2-C3-C5-C6 -61°; C3-C5-C6-Cl7 179°; C2-C3-C8-C9 20°; C10-C11-N12-O13 0°	7.93

**N#C[C@](O)(CCCl)c1ccccc1**

conformer	shape	energy above the lowest (kJ/mol)
1	C2-C3-O4-H14 67°; C2-C3-C5-C6 60°; C3-C5-C6-Cl7 -179°; C2-C3-C8-C9 -158°	0.00
2	C2-C3-O4-H14 -74°; C2-C3-C5-C6 48°; C3-C5-C6-Cl7 66°; C2-C3-C8-C9 -142°	0.85
3	C2-C3-O4-H14 69°; C2-C3-C5-C6 -62°; C3-C5-C6-Cl7 -180°; C2-C3-C8-C9 -169°	1.51
4	C2-C3-O4-H14 76°; C2-C3-C5-C6 -55°; C3-C5-C6-Cl7 -77°; C2-C3-C8-C9 10°	6.05
5	C2-C3-O4-H14 -156°; C2-C3-C5-C6 -168°; C3-C5-C6-Cl7 -67°; C2-C3-C8-C9 -133°	6.92

**N#C[C@](O)(CCCl)c1ccco1**

conformer	shape	energy above the lowest (kJ/mol)
1	C2-C3-O4-H13 70°; C2-C3-C5-C6 62°; C3-C5-C6-Cl7 -179°; C2-C3-C8-C9 -9°	0.00
2	C2-C3-O4-H13 70°; C2-C3-C5-C6 61°; C3-C5-C6-Cl7 178°; C2-C3-C8-C9 116°	1.45
3	C2-C3-O4-H13 -163°; C2-C3-C5-C6 -169°; C3-C5-C6-Cl7 -66°; C2-C3-C8-C9 -112°	4.72
4	C2-C3-O4-H13 55°; C2-C3-C5-C6 179°; C3-C5-C6-Cl7 -179°; C2-C3-C8-C9 -126°	5.04